## Reaction thermochemistry (computed, gas phase, 298.15 K, ±0.6 to 1.2 kcal/mol)

reaction: heat of reaction (kcal/mol) | Gibbs energy of reaction (kcal/mol)
NCc1cc(OC(CC=NO)Cc2cn[nH]n2)c(C(F)F)o1 + chlorine (ClCl) → NCc1cc(OC(Cc2cn[nH]n2)C(Cl)C=NO)c(C(F)F)o1 + hydrogen chloride (Cl): -25.4 | -25.1
NCc1cc(OC(CC=NO)Cc2cn[nH]n2)c(C(F)F)o1 + chlorine (ClCl) → NCc1cc(OC(CC=NO)Cc2n[nH]nc2Cl)c(C(F)F)o1 + hydrogen chloride (Cl): -25.4 | -24.4
CC(=O)OC(=S)CS(C)=O + water (O) → acetic acid (CC(=O)O) + CS(=O)CC(O)=S: -10.7 | -12.2
CC(=O)OC(=S)CS(C)=O + methane (C) → CC(=O)OC=S + CCS(C)=O: 5.7 | 2.2
CCC(C)(C)CNC(C)=O + methane (C) → ethane (CC) + CCC(C)CNC(C)=O: 5.3 | 3.2
CCC(C)(C)CNC(C)=O + chlorine (ClCl) → CCC(C)(CCl)CNC(C)=O + hydrogen chloride (Cl): -30.0 | -29.3
COC(=O)C(C)c1ccccc1 + methane (C) → ethane (CC) + COC(=O)Cc1ccccc1: 4.3 | 3.1
COC(=O)C(C)c1ccccc1 + nitric acid (O[N+](=O)[O-]) → COC(=O)C(C)c1ccccc1[N+](=O)[O-] + water (O): -27.6 | -25.9
CC(=O)NC1CC(OC(C)=O)OC1=O + water (O) → CC(=O)NC1CC(O)OC1=O + acetic acid (CC(=O)O): -0.9 | -1.5
CC(=O)NC1CC(OC(C)=O)OC1=O + chlorine (ClCl) → CC(=O)OC1CC(NC(=O)CCl)C(=O)O1 + hydrogen chloride (Cl): -25.9 | -24.6
NCc1nnnn1C(N)=O + chlorine (ClCl) → NC(=O)n1nnnc1C(N)Cl + hydrogen chloride (Cl): -30.1 | -29.2
NCc1nnnn1C(N)=O + methane (C) → methylamine (CN) + Cc1nnnn1C(N)=O: 3.8 | 1.4
CN(C)c1ccnc(-c2ccccc2)c1 + chlorine (ClCl) → CN(C)c1cc(-c2ccccc2)ncc1Cl + hydrogen chloride (Cl): -25.6 | -24.4
CN(C)c1ccnc(-c2ccccc2)c1 + nitric acid (O[N+](=O)[O-]) → CN(C)c1ccnc(-c2ccccc2)c1[N+](=O)[O-] + water (O): -20.4 | -18.4
CCc1cccc(C(C)=O)c1C + hydroxylamine (NO) → CCc1cccc(C(C)=NO)c1C + water (O): -11.0 | -9.4
CCc1cccc(C(C)=O)c1C + methane (C) → acetaldehyde (CC=O) + CCc1cccc(C)c1C: 7.7 | 5.2
N#CCNC(=O)OCC(=O)O + water (O) → NC(=O)CNC(=O)OCC(=O)O: -22.9 | -10.9
N#CCNC(=O)OCC(=O)O + chlorine (ClCl) → N#CC(Cl)NC(=O)OCC(=O)O + hydrogen chloride (Cl): -25.1 | -24.3
C(=Cc1ccco1)c1ccccc1 + hydrogen chloride (Cl) → ClC(Cc1ccccc1)c1ccco1: -8.1 | 2.9
C(=Cc1ccco1)c1ccccc1 + methane (C) → styrene (C=Cc1ccccc1) + 2-methylfuran (Cc1ccco1): 8.4 | 5.9
CS(=O)CC=NO + chlorine (ClCl) → O=S(CCl)CC=NO + hydrogen chloride (Cl): -24.7 | -24.4
CS(=O)CC=NO + chlorine (ClCl) → CS(=O)C(Cl)C=NO + hydrogen chloride (Cl): -24.5 | -24.0
CCC=CC(=O)CC(C)=O + hydrogen cyanide (C#N) → CCC=CC(O)(C#N)CC(C)=O: -9.4 | 2.3
CCC=CC(=O)CC(C)=O + methylamine (CN) → CCC=CC(=O)CC(C)=NC + water (O): -1.0 | 0.1